**Bond strengths (calculated, gas phase, 298.15 K, from a machine-learned potential, ±0.5 kcal/mol)**

C=Cc1csc(C#N)n1

bond: radicals formed, bond dissociation enthalpy (kcal/mol)
C-C: C=Cc1cs[c]n1 + [C]#N, 127.4
C-C: [CH]=C + N#Cc1n[c]cs1, 120.5
C-H: C=Cc1[c]sc(C#N)n1 + [H], 118.9
C-H: [CH]=Cc1csc(C#N)n1 + [H], 112.4
C-H: C=[C]c1csc(C#N)n1 + [H], 107.6

C#CC(C)CC=O

C-H: [C]#CC(C)CC=O + [H], 133.2
C-C: [C]#C + C[CH]CC=O, 123.2
C-H: C#CC([CH2])CC=O + [H], 102.7
C-H: C#CC(C)[CH]C=O + [H], 91.9
C-H: C#CC(C)C[C]=O + [H], 89.4
C-H: C#C[C](C)CC=O + [H], 87.2
C-C: C#CC([CH2])C + [CH]=O, 84.6
C-C: C#C[CH]CC=O + [CH3], 78.5
C-C: C#C[CH]C + [CH2]C=O, 70.7

CSC(C(N)=O)c1ccccc1

C-H: CSC(C(N)=O)c1cc[c]cc1 + [H], 113.0
C-H: CSC(C(N)=O)c1c[c]ccc1 + [H], 112.8
N-H: CSC(C([NH])=O)c1ccccc1 + [H], 112.7
C-H: CSC(C(N)=O)c1[c]cccc1 + [H], 112.2
C-N: CSC([C]=O)c1ccccc1 + [NH2], 99.1
C-H: [CH2]SC(C(N)=O)c1ccccc1 + [H], 94.7
C-C: CS[CH]C(N)=O + [c]1ccccc1, 89.8
C-H: CS[C](C(N)=O)c1ccccc1 + [H], 82.7
C-S: [CH3] + NC(=O)C([S])c1ccccc1, 74.2
C-C: CS[CH]c1ccccc1 + N[C]=O, 69.6
C-S: C[S] + NC(=O)[CH]c1ccccc1, 60.5

N#CCCCCCS

C-C: [C]#N + [CH2]CCCCS, 121.3
C-H: N#CC[CH]CCCS + [H], 100.4
C-H: N#CCC[CH]CCS + [H], 99.5
C-H: N#CCCC[CH]CS + [H], 97.8
C-H: N#CCCCC[CH]S + [H], 93.9
C-H: N#C[CH]CCCCS + [H], 93.4
C-C: [CH2]CC#N + [CH2]CCS, 90.5
C-C: [CH2]CCC#N + [CH2]CS, 88.5
S-H: N#CCCCCC[S] + [H], 86.7
C-C: [CH2]C#N + [CH2]CCCS, 83.3
C-C: [CH2]CCCC#N + [CH2]S, 82.9
C-S: [CH2]CCCCC#N + [SH], 74.7

NCc1cc(N)oc1C(F)(F)F

C-H: NCc1[c]c(N)oc1C(F)(F)F + [H], 121.0
C-F: NCc1cc(N)oc1[C](F)F + [F], 118.2
C-C: NCc1[c]oc(N)c1 + F[C](F)F, 117.0
C-N: NCc1c[c]oc1C(F)(F)F + [NH2], 112.6
C-C: [CH2]N + Nc1c[c]c(C(F)(F)F)o1, 102.8
N-H: [NH]Cc1cc(N)oc1C(F)(F)F + [H], 101.0
C-H: N[CH]c1cc(N)oc1C(F)(F)F + [H], 82.0
N-H: [NH]c1cc(CN)c(C(F)(F)F)o1 + [H], 80.9
C-N: [NH2] + [CH2]c1cc(N)oc1C(F)(F)F, 73.5

CN(C=O)COc1ccccc1

C-H: CN(C=O)COc1cc[c]cc1 + [H], 113.6
C-H: CN(C=O)COc1[c]cccc1 + [H], 113.4
C-H: CN(C=O)COc1c[c]ccc1 + [H], 112.6
C-O: CN(C=O)C[O] + [c]1ccccc1, 102.6
C-H: CN([CH]Oc1ccccc1)C=O + [H], 95.6
C-N: C[N]COc1ccccc1 + [CH]=O, 95.6
C-N: [CH3] + O=C[N]COc1ccccc1, 95.2
C-H: [CH2]N(C=O)COc1ccccc1 + [H], 95.2
C-H: CN([C]=O)COc1ccccc1 + [H], 94.8
C-N: C[N]C=O + [CH2]Oc1ccccc1, 94.6
C-O: [CH2]N(C)C=O + [O]c1ccccc1, 63.0

NC(=O)c1nccc(C2CC2)n1

N-H: [NH]C(=O)c1nccc(C2CC2)n1 + [H], 115.9
C-H: NC(=O)c1nc[c]c(C2CC2)n1 + [H], 114.5
C-C: NC(=O)c1n[c]ccn1 + [CH]1CC1, 112.6
C-H: NC(=O)c1nccc(C2[CH]C2)n1 + [H], 109.2
C-H: NC(=O)c1n[c]cc(C2CC2)n1 + [H], 107.4
C-H: NC(=O)c1nccc([C]2CC2)n1 + [H], 103.0
C-N: [NH2] + O=[C]c1nccc(C2CC2)n1, 102.5
C-C: N[C]=O + [c]1nccc(C2CC2)n1, 96.7

O=C(O)c1ncns1

C-H: O=C(O)c1n[c]ns1 + [H], 114.8
O-H: [O]C(=O)c1ncns1 + [H], 112.8
C-O: O=[C]c1ncns1 + [OH], 110.6
C-C: O=[C]O + [c]1ncns1, 103.0